# Electron affinities of radicals, computed (gas phase, 298.15 K, ±0.5 kcal/mol)

radical: anion; electron affinity (kcal/mol)
C=Cc1c(C[NH])cccc1SC: C=Cc1c(C[NH-])cccc1SC; 29.9
CC[C](C)C(=O)N=[N+]=[N-]: CC[C-](C)C(=O)N=[N+]=[N-]; 45.4